Computed conformers (gas phase, atoms numbered as in the SMILES, hydrogens last, machine-learned potential, ±0.1 kcal/mol):

**C#C/C=C/C=C\C=C\c1ccc([N+](=O)[O-])cc1**

conformer	shape	ΔE (kcal/mol)
1	C3-C4-C5-C6 -180°; C5-C6-C7-C8 180°; C7-C8-C9-C10 3°; C11-C12-N13-O14 0°	0.00
2	C3-C4-C5-C6 39°; C5-C6-C7-C8 -174°; C7-C8-C9-C10 -175°; C11-C12-N13-O14 0°	3.24
3	C3-C4-C5-C6 174°; C5-C6-C7-C8 -38°; C7-C8-C9-C10 -14°; C11-C12-N13-O14 180°	3.36

**C#CC/C=C/C=C/C=C/Br**

conformer	shape	ΔE (kcal/mol)
1	C2-C3-C4-C5 0°; C4-C5-C6-C7 180°; C6-C7-C8-C9 -180°	0.00
2	C2-C3-C4-C5 121°; C4-C5-C6-C7 179°; C6-C7-C8-C9 180°	0.70
3	C2-C3-C4-C5 2°; C4-C5-C6-C7 -179°; C6-C7-C8-C9 33°	3.10
4	C2-C3-C4-C5 0°; C4-C5-C6-C7 30°; C6-C7-C8-C9 -180°	3.17
5	C2-C3-C4-C5 123°; C4-C5-C6-C7 30°; C6-C7-C8-C9 180°	3.71

**C#CC/C=C/C=C\C=C\Br**

conformer	shape	ΔE (kcal/mol)
1	C2-C3-C4-C5 0°; C4-C5-C6-C7 180°; C6-C7-C8-C9 -180°	0.00
2	C2-C3-C4-C5 122°; C4-C5-C6-C7 179°; C6-C7-C8-C9 -179°	0.86
3	C2-C3-C4-C5 4°; C4-C5-C6-C7 175°; C6-C7-C8-C9 -41°	2.90
4	C2-C3-C4-C5 2°; C4-C5-C6-C7 43°; C6-C7-C8-C9 -173°	3.14
5	C2-C3-C4-C5 -122°; C4-C5-C6-C7 42°; C6-C7-C8-C9 -173°	3.85